Calculated bond dissociation enthalpies (gas phase, 298.15 K, from a machine-learned potential, ±0.6 kcal/mol)

**COc1cccc(C=CCC(C)(C)C)c1**

{"bond": "C-O", "radicals_formed": "methyl radical ([CH3]) + CC(C)(C)CC=Cc1cccc([O])c1", "bond_dissociation_enthalpy_kcal_per_mol": 65.1}
{"bond": "C-O", "radicals_formed": "methoxy radical (C[O]) + CC(C)(C)CC=Cc1c[c]ccc1", "bond_dissociation_enthalpy_kcal_per_mol": 101.6}
{"bond": "C-C", "radicals_formed": "COc1c[c]ccc1 + [CH]=CCC(C)(C)C", "bond_dissociation_enthalpy_kcal_per_mol": 116.7}
{"bond": "C-C", "radicals_formed": "[CH]=Cc1cccc(OC)c1 + [CH2]C(C)(C)C", "bond_dissociation_enthalpy_kcal_per_mol": 101.4}
{"bond": "C-C", "radicals_formed": "[CH2]C=Cc1cccc(OC)c1 + tert-butyl radical (C[C](C)C)", "bond_dissociation_enthalpy_kcal_per_mol": 67.8}
{"bond": "C-C", "radicals_formed": "COc1cccc(C=CC[C](C)C)c1 + methyl radical ([CH3])", "bond_dissociation_enthalpy_kcal_per_mol": 87.5}
{"bond": "C-H", "radicals_formed": "[CH2]Oc1cccc(C=CCC(C)(C)C)c1 + hydrogen atom ([H])", "bond_dissociation_enthalpy_kcal_per_mol": 97.4}
{"bond": "C-H", "radicals_formed": "COc1[c]ccc(C=CCC(C)(C)C)c1 + hydrogen atom ([H])", "bond_dissociation_enthalpy_kcal_per_mol": 112.9}
{"bond": "C-H", "radicals_formed": "COc1c[c]cc(C=CCC(C)(C)C)c1 + hydrogen atom ([H])", "bond_dissociation_enthalpy_kcal_per_mol": 112.3}
{"bond": "C-H", "radicals_formed": "COc1cc[c]c(C=CCC(C)(C)C)c1 + hydrogen atom ([H])", "bond_dissociation_enthalpy_kcal_per_mol": 112.9}
{"bond": "C-H", "radicals_formed": "COc1cccc([C]=CCC(C)(C)C)c1 + hydrogen atom ([H])", "bond_dissociation_enthalpy_kcal_per_mol": 103.6}
{"bond": "C-H", "radicals_formed": "COc1cccc(C=[C]CC(C)(C)C)c1 + hydrogen atom ([H])", "bond_dissociation_enthalpy_kcal_per_mol": 107.2}
{"bond": "C-H", "radicals_formed": "COc1cccc(C=C[CH]C(C)(C)C)c1 + hydrogen atom ([H])", "bond_dissociation_enthalpy_kcal_per_mol": 84.3}
{"bond": "C-H", "radicals_formed": "[CH2]C(C)(C)CC=Cc1cccc(OC)c1 + hydrogen atom ([H])", "bond_dissociation_enthalpy_kcal_per_mol": 102.1}
{"bond": "C-H", "radicals_formed": "COc1[c]c(C=CCC(C)(C)C)ccc1 + hydrogen atom ([H])", "bond_dissociation_enthalpy_kcal_per_mol": 112.9}

**COc1cccc(C=CCC(C)C)c1**

{"bond": "C-O", "radicals_formed": "methyl radical ([CH3]) + CC(C)CC=Cc1cccc([O])c1", "bond_dissociation_enthalpy_kcal_per_mol": 65.1}
{"bond": "C-O", "radicals_formed": "methoxy radical (C[O]) + CC(C)CC=Cc1c[c]ccc1", "bond_dissociation_enthalpy_kcal_per_mol": 101.7}
{"bond": "C-C", "radicals_formed": "COc1c[c]ccc1 + [CH]=CCC(C)C", "bond_dissociation_enthalpy_kcal_per_mol": 116.7}
{"bond": "C-C", "radicals_formed": "[CH]=Cc1cccc(OC)c1 + [CH2]C(C)C", "bond_dissociation_enthalpy_kcal_per_mol": 101.2}
{"bond": "C-C", "radicals_formed": "[CH2]C=Cc1cccc(OC)c1 + isopropyl radical (C[CH]C)", "bond_dissociation_enthalpy_kcal_per_mol": 69.1}
{"bond": "C-C", "radicals_formed": "C[CH]CC=Cc1cccc(OC)c1 + methyl radical ([CH3])", "bond_dissociation_enthalpy_kcal_per_mol": 89.0}
{"bond": "C-H", "radicals_formed": "[CH2]Oc1cccc(C=CCC(C)C)c1 + hydrogen atom ([H])", "bond_dissociation_enthalpy_kcal_per_mol": 97.5}
{"bond": "C-H", "radicals_formed": "COc1[c]ccc(C=CCC(C)C)c1 + hydrogen atom ([H])", "bond_dissociation_enthalpy_kcal_per_mol": 113.0}
{"bond": "C-H", "radicals_formed": "COc1c[c]cc(C=CCC(C)C)c1 + hydrogen atom ([H])", "bond_dissociation_enthalpy_kcal_per_mol": 112.3}
{"bond": "C-H", "radicals_formed": "COc1cc[c]c(C=CCC(C)C)c1 + hydrogen atom ([H])", "bond_dissociation_enthalpy_kcal_per_mol": 113.1}
{"bond": "C-H", "radicals_formed": "COc1cccc([C]=CCC(C)C)c1 + hydrogen atom ([H])", "bond_dissociation_enthalpy_kcal_per_mol": 103.8}
{"bond": "C-H", "radicals_formed": "COc1cccc(C=[C]CC(C)C)c1 + hydrogen atom ([H])", "bond_dissociation_enthalpy_kcal_per_mol": 107.5}
{"bond": "C-H", "radicals_formed": "COc1cccc(C=C[CH]C(C)C)c1 + hydrogen atom ([H])", "bond_dissociation_enthalpy_kcal_per_mol": 81.5}
{"bond": "C-H", "radicals_formed": "COc1cccc(C=CC[C](C)C)c1 + hydrogen atom ([H])", "bond_dissociation_enthalpy_kcal_per_mol": 97.2}
{"bond": "C-H", "radicals_formed": "[CH2]C(C)CC=Cc1cccc(OC)c1 + hydrogen atom ([H])", "bond_dissociation_enthalpy_kcal_per_mol": 101.7}
{"bond": "C-H", "radicals_formed": "COc1[c]c(C=CCC(C)C)ccc1 + hydrogen atom ([H])", "bond_dissociation_enthalpy_kcal_per_mol": 111.9}

**COc1cccc(C=CCC(F)(F)F)c1**

{"bond": "C-O", "radicals_formed": "methyl radical ([CH3]) + [O]c1cccc(C=CCC(F)(F)F)c1", "bond_dissociation_enthalpy_kcal_per_mol": 65.6}
{"bond": "C-O", "radicals_formed": "methoxy radical (C[O]) + FC(F)(F)CC=Cc1c[c]ccc1", "bond_dissociation_enthalpy_kcal_per_mol": 102.1}
{"bond": "C-C", "radicals_formed": "COc1c[c]ccc1 + [CH]=CCC(F)(F)F", "bond_dissociation_enthalpy_kcal_per_mol": 117.1}
{"bond": "C-C", "radicals_formed": "[CH]=Cc1cccc(OC)c1 + [CH2]C(F)(F)F", "bond_dissociation_enthalpy_kcal_per_mol": 103.8}
{"bond": "C-C", "radicals_formed": "[CH2]C=Cc1cccc(OC)c1 + F[C](F)F", "bond_dissociation_enthalpy_kcal_per_mol": 81.9}
{"bond": "C-F", "radicals_formed": "COc1cccc(C=CC[C](F)F)c1 + fluorine atom ([F])", "bond_dissociation_enthalpy_kcal_per_mol": 128.0}
{"bond": "C-H", "radicals_formed": "[CH2]Oc1cccc(C=CCC(F)(F)F)c1 + hydrogen atom ([H])", "bond_dissociation_enthalpy_kcal_per_mol": 97.7}
{"bond": "C-H", "radicals_formed": "COc1[c]ccc(C=CCC(F)(F)F)c1 + hydrogen atom ([H])", "bond_dissociation_enthalpy_kcal_per_mol": 113.2}
{"bond": "C-H", "radicals_formed": "COc1c[c]cc(C=CCC(F)(F)F)c1 + hydrogen atom ([H])", "bond_dissociation_enthalpy_kcal_per_mol": 112.7}
{"bond": "C-H", "radicals_formed": "COc1cc[c]c(C=CCC(F)(F)F)c1 + hydrogen atom ([H])", "bond_dissociation_enthalpy_kcal_per_mol": 113.3}
{"bond": "C-H", "radicals_formed": "COc1cccc([C]=CCC(F)(F)F)c1 + hydrogen atom ([H])", "bond_dissociation_enthalpy_kcal_per_mol": 105.0}
{"bond": "C-H", "radicals_formed": "COc1cccc(C=[C]CC(F)(F)F)c1 + hydrogen atom ([H])", "bond_dissociation_enthalpy_kcal_per_mol": 109.7}
{"bond": "C-H", "radicals_formed": "COc1cccc(C=C[CH]C(F)(F)F)c1 + hydrogen atom ([H])", "bond_dissociation_enthalpy_kcal_per_mol": 83.5}
{"bond": "C-H", "radicals_formed": "COc1[c]c(C=CCC(F)(F)F)ccc1 + hydrogen atom ([H])", "bond_dissociation_enthalpy_kcal_per_mol": 112.2}

**COc1cccc(C=CCCc2ccccc2)c1**

{"bond": "C-O", "radicals_formed": "methyl radical ([CH3]) + [O]c1cccc(C=CCCc2ccccc2)c1", "bond_dissociation_enthalpy_kcal_per_mol": 65.0}
{"bond": "C-O", "radicals_formed": "methoxy radical (C[O]) + [c]1cccc(C=CCCc2ccccc2)c1", "bond_dissociation_enthalpy_kcal_per_mol": 101.7}
{"bond": "C-C", "radicals_formed": "COc1c[c]ccc1 + [CH]=CCCc1ccccc1", "bond_dissociation_enthalpy_kcal_per_mol": 116.8}
{"bond": "C-C", "radicals_formed": "[CH]=Cc1cccc(OC)c1 + [CH2]Cc1ccccc1", "bond_dissociation_enthalpy_kcal_per_mol": 101.6}
{"bond": "C-C", "radicals_formed": "[CH2]C=Cc1cccc(OC)c1 + benzyl radical ([CH2]c1ccccc1)", "bond_dissociation_enthalpy_kcal_per_mol": 58.7}
{"bond": "C-C", "radicals_formed": "[CH2]CC=Cc1cccc(OC)c1 + phenyl radical ([c]1ccccc1)", "bond_dissociation_enthalpy_kcal_per_mol": 103.3}
{"bond": "C-H", "radicals_formed": "[CH2]Oc1cccc(C=CCCc2ccccc2)c1 + hydrogen atom ([H])", "bond_dissociation_enthalpy_kcal_per_mol": 97.5}
{"bond": "C-H", "radicals_formed": "COc1[c]ccc(C=CCCc2ccccc2)c1 + hydrogen atom ([H])", "bond_dissociation_enthalpy_kcal_per_mol": 113.0}
{"bond": "C-H", "radicals_formed": "COc1c[c]cc(C=CCCc2ccccc2)c1 + hydrogen atom ([H])", "bond_dissociation_enthalpy_kcal_per_mol": 112.4}
{"bond": "C-H", "radicals_formed": "COc1cc[c]c(C=CCCc2ccccc2)c1 + hydrogen atom ([H])", "bond_dissociation_enthalpy_kcal_per_mol": 113.1}
{"bond": "C-H", "radicals_formed": "COc1cccc([C]=CCCc2ccccc2)c1 + hydrogen atom ([H])", "bond_dissociation_enthalpy_kcal_per_mol": 102.0}
{"bond": "C-H", "radicals_formed": "COc1cccc(C=[C]CCc2ccccc2)c1 + hydrogen atom ([H])", "bond_dissociation_enthalpy_kcal_per_mol": 107.8}
{"bond": "C-H", "radicals_formed": "COc1cccc(C=C[CH]Cc2ccccc2)c1 + hydrogen atom ([H])", "bond_dissociation_enthalpy_kcal_per_mol": 82.0}
{"bond": "C-H", "radicals_formed": "COc1cccc(C=CC[CH]c2ccccc2)c1 + hydrogen atom ([H])", "bond_dissociation_enthalpy_kcal_per_mol": 88.4}
{"bond": "C-H", "radicals_formed": "COc1cccc(C=CCCc2[c]cccc2)c1 + hydrogen atom ([H])", "bond_dissociation_enthalpy_kcal_per_mol": 112.6}
{"bond": "C-H", "radicals_formed": "COc1cccc(C=CCCc2c[c]ccc2)c1 + hydrogen atom ([H])", "bond_dissociation_enthalpy_kcal_per_mol": 112.4}
{"bond": "C-H", "radicals_formed": "COc1cccc(C=CCCc2cc[c]cc2)c1 + hydrogen atom ([H])", "bond_dissociation_enthalpy_kcal_per_mol": 112.8}
{"bond": "C-H", "radicals_formed": "COc1[c]c(C=CCCc2ccccc2)ccc1 + hydrogen atom ([H])", "bond_dissociation_enthalpy_kcal_per_mol": 112.0}

**COc1cccc(C=CCO)c1**

{"bond": "C-O", "radicals_formed": "methyl radical ([CH3]) + [O]c1cccc(C=CCO)c1", "bond_dissociation_enthalpy_kcal_per_mol": 65.9}
{"bond": "C-O", "radicals_formed": "methoxy radical (C[O]) + OCC=Cc1c[c]ccc1", "bond_dissociation_enthalpy_kcal_per_mol": 102.0}
{"bond": "C-C", "radicals_formed": "COc1c[c]ccc1 + [CH]=CCO", "bond_dissociation_enthalpy_kcal_per_mol": 116.8}
{"bond": "C-C", "radicals_formed": "[CH]=Cc1cccc(OC)c1 + [CH2]O", "bond_dissociation_enthalpy_kcal_per_mol": 97.7}
{"bond": "C-O", "radicals_formed": "[CH2]C=Cc1cccc(OC)c1 + hydroxyl radical ([OH])", "bond_dissociation_enthalpy_kcal_per_mol": 74.9}
{"bond": "C-H", "radicals_formed": "[CH2]Oc1cccc(C=CCO)c1 + hydrogen atom ([H])", "bond_dissociation_enthalpy_kcal_per_mol": 97.7}
{"bond": "C-H", "radicals_formed": "COc1[c]ccc(C=CCO)c1 + hydrogen atom ([H])", "bond_dissociation_enthalpy_kcal_per_mol": 113.1}
{"bond": "C-H", "radicals_formed": "COc1c[c]cc(C=CCO)c1 + hydrogen atom ([H])", "bond_dissociation_enthalpy_kcal_per_mol": 112.6}
{"bond": "C-H", "radicals_formed": "COc1cc[c]c(C=CCO)c1 + hydrogen atom ([H])", "bond_dissociation_enthalpy_kcal_per_mol": 113.3}
{"bond": "C-H", "radicals_formed": "COc1cccc([C]=CCO)c1 + hydrogen atom ([H])", "bond_dissociation_enthalpy_kcal_per_mol": 104.2}
{"bond": "C-H", "radicals_formed": "COc1cccc(C=[C]CO)c1 + hydrogen atom ([H])", "bond_dissociation_enthalpy_kcal_per_mol": 109.3}
{"bond": "C-H", "radicals_formed": "COc1cccc(C=C[CH]O)c1 + hydrogen atom ([H])", "bond_dissociation_enthalpy_kcal_per_mol": 76.5}
{"bond": "O-H", "radicals_formed": "COc1cccc(C=CC[O])c1 + hydrogen atom ([H])", "bond_dissociation_enthalpy_kcal_per_mol": 105.8}
{"bond": "C-H", "radicals_formed": "COc1[c]c(C=CCO)ccc1 + hydrogen atom ([H])", "bond_dissociation_enthalpy_kcal_per_mol": 112.2}

**COc1cccc(C=CCS(C)(=O)=O)c1**

{"bond": "C-O", "radicals_formed": "methyl radical ([CH3]) + CS(=O)(=O)CC=Cc1cccc([O])c1", "bond_dissociation_enthalpy_kcal_per_mol": 66.0}
{"bond": "C-O", "radicals_formed": "methoxy radical (C[O]) + CS(=O)(=O)CC=Cc1c[c]ccc1", "bond_dissociation_enthalpy_kcal_per_mol": 102.3}
{"bond": "C-C", "radicals_formed": "COc1c[c]ccc1 + [CH]=CCS(C)(=O)=O", "bond_dissociation_enthalpy_kcal_per_mol": 117.6}
{"bond": "C-C", "radicals_formed": "[CH]=Cc1cccc(OC)c1 + [CH2]S(C)(=O)=O", "bond_dissociation_enthalpy_kcal_per_mol": 105.3}
{"bond": "C-S", "radicals_formed": "[CH2]C=Cc1cccc(OC)c1 + C[S](=O)=O", "bond_dissociation_enthalpy_kcal_per_mol": 54.3}
{"bond": "C-S", "radicals_formed": "COc1cccc(C=CC[S](=O)=O)c1 + methyl radical ([CH3])", "bond_dissociation_enthalpy_kcal_per_mol": 72.2}
{"bond": "C-H", "radicals_formed": "[CH2]Oc1cccc(C=CCS(C)(=O)=O)c1 + hydrogen atom ([H])", "bond_dissociation_enthalpy_kcal_per_mol": 98.0}
{"bond": "C-H", "radicals_formed": "COc1[c]ccc(C=CCS(C)(=O)=O)c1 + hydrogen atom ([H])", "bond_dissociation_enthalpy_kcal_per_mol": 113.3}
{"bond": "C-H", "radicals_formed": "COc1c[c]cc(C=CCS(C)(=O)=O)c1 + hydrogen atom ([H])", "bond_dissociation_enthalpy_kcal_per_mol": 112.9}
{"bond": "C-H", "radicals_formed": "COc1cc[c]c(C=CCS(C)(=O)=O)c1 + hydrogen atom ([H])", "bond_dissociation_enthalpy_kcal_per_mol": 114.0}
{"bond": "C-H", "radicals_formed": "COc1cccc([C]=CCS(C)(=O)=O)c1 + hydrogen atom ([H])", "bond_dissociation_enthalpy_kcal_per_mol": 104.6}
{"bond": "C-H", "radicals_formed": "COc1cccc(C=[C]CS(C)(=O)=O)c1 + hydrogen atom ([H])", "bond_dissociation_enthalpy_kcal_per_mol": 109.6}
{"bond": "C-H", "radicals_formed": "COc1cccc(C=C[CH]S(C)(=O)=O)c1 + hydrogen atom ([H])", "bond_dissociation_enthalpy_kcal_per_mol": 82.8}
{"bond": "C-H", "radicals_formed": "[CH2]S(=O)(=O)CC=Cc1cccc(OC)c1 + hydrogen atom ([H])", "bond_dissociation_enthalpy_kcal_per_mol": 104.5}
{"bond": "C-H", "radicals_formed": "COc1[c]c(C=CCS(C)(=O)=O)ccc1 + hydrogen atom ([H])", "bond_dissociation_enthalpy_kcal_per_mol": 112.4}

**COc1cccc(C=CCSC)c1**

{"bond": "C-O", "radicals_formed": "methyl radical ([CH3]) + CSCC=Cc1cccc([O])c1", "bond_dissociation_enthalpy_kcal_per_mol": 65.2}
{"bond": "C-O", "radicals_formed": "methoxy radical (C[O]) + CSCC=Cc1c[c]ccc1", "bond_dissociation_enthalpy_kcal_per_mol": 101.9}
{"bond": "C-C", "radicals_formed": "COc1c[c]ccc1 + [CH]=CCSC", "bond_dissociation_enthalpy_kcal_per_mol": 117.1}
{"bond": "C-C", "radicals_formed": "[CH]=Cc1cccc(OC)c1 + [CH2]SC", "bond_dissociation_enthalpy_kcal_per_mol": 94.5}
{"bond": "C-S", "radicals_formed": "[CH2]C=Cc1cccc(OC)c1 + C[S]", "bond_dissociation_enthalpy_kcal_per_mol": 55.2}
{"bond": "C-S", "radicals_formed": "COc1cccc(C=CC[S])c1 + methyl radical ([CH3])", "bond_dissociation_enthalpy_kcal_per_mol": 75.0}
{"bond": "C-H", "radicals_formed": "[CH2]Oc1cccc(C=CCSC)c1 + hydrogen atom ([H])", "bond_dissociation_enthalpy_kcal_per_mol": 97.8}
{"bond": "C-H", "radicals_formed": "COc1[c]ccc(C=CCSC)c1 + hydrogen atom ([H])", "bond_dissociation_enthalpy_kcal_per_mol": 113.2}
{"bond": "C-H", "radicals_formed": "COc1c[c]cc(C=CCSC)c1 + hydrogen atom ([H])", "bond_dissociation_enthalpy_kcal_per_mol": 112.5}
{"bond": "C-H", "radicals_formed": "COc1cc[c]c(C=CCSC)c1 + hydrogen atom ([H])", "bond_dissociation_enthalpy_kcal_per_mol": 113.9}
{"bond": "C-H", "radicals_formed": "COc1cccc([C]=CCSC)c1 + hydrogen atom ([H])", "bond_dissociation_enthalpy_kcal_per_mol": 104.2}
{"bond": "C-H", "radicals_formed": "COc1cccc(C=[C]CSC)c1 + hydrogen atom ([H])", "bond_dissociation_enthalpy_kcal_per_mol": 109.2}
{"bond": "C-H", "radicals_formed": "COc1cccc(C=C[CH]SC)c1 + hydrogen atom ([H])", "bond_dissociation_enthalpy_kcal_per_mol": 79.3}
{"bond": "C-H", "radicals_formed": "[CH2]SCC=Cc1cccc(OC)c1 + hydrogen atom ([H])", "bond_dissociation_enthalpy_kcal_per_mol": 94.0}
{"bond": "C-H", "radicals_formed": "COc1[c]c(C=CCSC)ccc1 + hydrogen atom ([H])", "bond_dissociation_enthalpy_kcal_per_mol": 112.1}

**COc1cccc(C=CC[N+](=O)[O-])c1**

{"bond": "C-O", "radicals_formed": "methyl radical ([CH3]) + [O]c1cccc(C=CC[N+](=O)[O-])c1", "bond_dissociation_enthalpy_kcal_per_mol": 66.0}
{"bond": "C-O", "radicals_formed": "methoxy radical (C[O]) + O=[N+]([O-])CC=Cc1c[c]ccc1", "bond_dissociation_enthalpy_kcal_per_mol": 102.3}
{"bond": "C-C", "radicals_formed": "COc1c[c]ccc1 + [CH]=CC[N+](=O)[O-]", "bond_dissociation_enthalpy_kcal_per_mol": 117.6}
{"bond": "C-C", "radicals_formed": "[CH]=Cc1cccc(OC)c1 + [CH2][N+](=O)[O-]", "bond_dissociation_enthalpy_kcal_per_mol": 101.0}
{"bond": "C-H", "radicals_formed": "[CH2]Oc1cccc(C=CC[N+](=O)[O-])c1 + hydrogen atom ([H])", "bond_dissociation_enthalpy_kcal_per_mol": 98.0}
{"bond": "C-H", "radicals_formed": "COc1[c]ccc(C=CC[N+](=O)[O-])c1 + hydrogen atom ([H])", "bond_dissociation_enthalpy_kcal_per_mol": 113.3}
{"bond": "C-H", "radicals_formed": "COc1c[c]cc(C=CC[N+](=O)[O-])c1 + hydrogen atom ([H])", "bond_dissociation_enthalpy_kcal_per_mol": 112.8}
{"bond": "C-H", "radicals_formed": "COc1cc[c]c(C=CC[N+](=O)[O-])c1 + hydrogen atom ([H])", "bond_dissociation_enthalpy_kcal_per_mol": 113.5}
{"bond": "C-H", "radicals_formed": "COc1cccc([C]=CC[N+](=O)[O-])c1 + hydrogen atom ([H])", "bond_dissociation_enthalpy_kcal_per_mol": 104.3}
{"bond": "C-H", "radicals_formed": "COc1cccc(C=[C]C[N+](=O)[O-])c1 + hydrogen atom ([H])", "bond_dissociation_enthalpy_kcal_per_mol": 111.1}
{"bond": "C-H", "radicals_formed": "COc1cccc(C=C[CH][N+](=O)[O-])c1 + hydrogen atom ([H])", "bond_dissociation_enthalpy_kcal_per_mol": 78.8}
{"bond": "C-H", "radicals_formed": "COc1[c]c(C=CC[N+](=O)[O-])ccc1 + hydrogen atom ([H])", "bond_dissociation_enthalpy_kcal_per_mol": 112.3}
{"bond": "C-N", "radicals_formed": "[CH2]C=Cc1cccc(OC)c1 + O=[N+][O-]", "bond_dissociation_enthalpy_kcal_per_mol": 41.8}